Geometry, computed (gas phase, Å, at the energy minimum)

21
C10H9NO
C -1.4380 -0.4085 0.1939
N 0.1833 2.3570 3.0373
C 0.0273 -1.8508 -1.4273
H 0.0343 -1.9996 -3.5745
H 0.3826 -2.8236 -1.1082
C -0.8622 0.5316 1.1660
C -1.6957 1.3187 1.9566
H 2.0410 1.7244 2.4239
H 2.3012 -1.0259 -3.9516
C 1.9498 -1.3758 -2.9648
H -2.5191 -0.4837 0.1615
C 0.5145 0.6822 1.3403
O 2.7360 -1.7348 -2.1248
H 1.2116 0.0939 0.7591
C 0.9770 1.5949 2.2746
H 0.0906 -0.3586 -2.9753
H -1.7658 2.8242 3.4856
H -2.7711 1.2458 1.8669
C 0.4536 -1.3701 -2.7824
C -0.7208 -1.1466 -0.6219
C -1.1303 2.2053 2.8653
SMILES: O=CCC=C=Cc1ccncc1